Calculated geometry of C=CCCC(=N)[N+](=O)[O-], C5H8N2O2 (gas phase, Å, at the energy minimum)

Rotational constants (GHz): 4.286, 0.734, 0.648

17
C5H8N2O2
C -1.73 -0.40 2.60
C -0.80 0.32 1.97
C -0.73 0.50 0.49
C 0.55 -0.09 -0.07
C 0.66 0.10 -1.55
N -0.16 0.67 -2.30
N 1.92 -0.51 -2.17
O 2.70 -1.05 -1.41
O 2.04 -0.41 -3.38
H -2.52 -0.89 2.04
H -1.74 -0.50 3.67
H -0.03 0.81 2.56
H -0.78 1.56 0.23
H -1.59 0.03 0.01
H 1.43 0.36 0.40
H 0.62 -1.15 0.15
H 0.17 0.64 -3.26